**Conformers (calculated, isolated molecules, atoms numbered as in the SMILES, hydrogens last, ±0.1 kcal/mol)**

Cc1ccc(Cc2ccccc2)nc1

conformer: shape | ΔE (kcal/mol)
- 1: C4-C5-C6-C7 -88°; C5-C6-C7-C8 119° | 0.00
- 2: C4-C5-C6-C7 76°; C5-C6-C7-C8 68° | 0.08
- 3: C4-C5-C6-C7 -86°; C5-C6-C7-C8 114° | 0.12

Clc1ccc(C2CC2)cn1

conformer: shape; ΔE (kcal/mol)
- 1: C4-C5-C6-C7 35°; 0.00
- 2: C4-C5-C6-C7 -144°; 0.42
- 3: C4-C5-C6-C7 125°; 0.96

FC(F)(F)c1ccc(C2CC2)cn1

conformer: shape | ΔE (kcal/mol)
- 1: F1-C2-C5-C6 1°; C7-C8-C9-C10 -37° | 0.00
- 2: F1-C2-C5-C6 119°; C7-C8-C9-C10 114° | 1.14

Fc1ccc(C2CC2)cn1

conformer: shape; ΔE (kcal/mol)
- 1: C4-C5-C6-C7 -144°; 0.00
- 2: C4-C5-C6-C7 124°; 0.33